# Geometry, computed (isolated molecules, Å, at the energy minimum)

37
C14H13N7O2S
C 4.24 0.22 0.30
N 2.45 1.73 0.64
H 5.24 0.01 -0.04
H 4.24 2.34 -0.18
O -0.27 2.16 1.45
C 1.40 -0.78 -1.87
H -1.68 -1.79 2.12
H -0.13 -1.10 0.21
N -4.42 0.14 0.20
H -5.79 -0.81 1.41
C 2.25 1.32 -3.35
H 2.61 2.15 -3.96
H 1.11 -1.66 -1.31
H -3.50 -2.50 3.61
C 3.69 1.50 0.22
C 0.69 0.42 -1.77
C 1.84 0.64 1.11
H -0.74 1.55 -0.91
C -2.45 -1.25 1.59
H 0.63 2.44 -2.53
C -3.13 0.30 -0.10
N -4.18 -2.34 2.89
N 3.57 -0.81 0.79
S 0.11 0.79 1.60
H -2.92 0.98 -0.91
C 2.51 -0.83 -2.70
N 2.32 -0.59 1.21
H 3.08 -1.75 -2.76
H -5.10 -2.16 3.28
C -2.11 -0.37 0.57
N 2.96 0.19 -3.43
C 1.14 1.49 -2.56
C -4.73 -0.70 1.18
C -3.79 -1.43 1.92
O -0.05 0.10 2.84
C -0.66 -0.15 0.23
N -0.44 0.59 -0.98
SMILES: Nc1cncc([C@@H](Nc2ccncc2)S(=O)(=O)c2nccnn2)c1